## Calculated geometry and vibrations (gas phase, Å, at the energy minimum)

### C[Si](C)(C)CNC(=O)CC=O, C7H15NO2Si

26
C[Si](C)(C)CNC(=O)CC=O
C 0.993 1.348 1.378
H -0.026 -1.740 1.211
C 3.084 -0.882 1.033
H 2.691 1.318 -1.415
H 0.722 0.999 2.375
H -4.101 -0.395 0.075
C -3.309 0.495 -1.655
H 0.490 -2.203 -0.407
C -2.018 -0.347 0.491
H 1.770 2.108 1.475
O -2.458 0.218 -2.470
C 0.192 -1.356 0.214
H 2.881 -1.263 2.034
H 3.913 -0.176 1.108
C 1.922 0.544 -1.423
H -3.469 1.193 0.325
H 3.416 -1.718 0.416
H -4.242 0.981 -1.988
H 2.270 -0.265 -2.067
H 1.028 0.974 -1.880
O -1.973 -0.398 1.711
H 0.110 1.825 0.951
Si 1.569 -0.064 0.309
C -3.251 0.247 -0.175
H -1.156 -0.640 -1.308
N -1.048 -0.804 -0.319

Vibrational wavenumbers, cm⁻¹: 17, 29, 53, 68, 116, 137, 144, 150, 159, 165, 196, 205, 214, 233, 298, 322, 410, 518, 556, 604, 660, 676, 680, 694, 709, 712, 771, 783, 785, 809, 864, 865, 884, 916, 969, 1044, 1103, 1241, 1264, 1277, 1289, 1291, 1298, 1309, 1356, 1419, 1436, 1444, 1454, 1457, 1461, 1469, 1472, 1477, 1593, 1727, 1777, 2947, 3024, 3028, 3030, 3040, 3043, 3079, 3104, 3106, 3109, 3110, 3111, 3112, 3121, 3566
Zero-point energy: 133.7 kcal/mol
Entropy at 298.15 K (vibrations below 60 cm^-1 counted as 60): 518.5 J/(mol K)
Rotational constants (GHz): 1.521, 0.539, 0.467

### C[Si](C)(C)CNC(=O)CCC#N, C8H16N2OSi

28
C[Si](C)(C)CNC(=O)CCC#N
C 1.227 1.945 -0.933
H -2.529 0.718 -0.265
H 0.597 -3.355 2.108
C -1.635 1.310 -0.066
H 1.059 3.023 -0.933
C 0.296 -1.504 3.146
C 0.785 -2.297 1.931
N 0.915 1.020 2.822
H -0.862 -1.381 -1.648
C -0.012 -1.892 0.706
H 1.856 -2.155 1.792
H 0.705 -1.012 -2.355
H -1.867 1.027 -3.334
C 0.625 -0.086 2.998
H -1.920 2.362 -0.021
H 1.564 1.675 0.069
H 2.031 1.737 -1.641
H 1.666 -1.137 -0.140
C 0.056 -0.811 -1.500
H -1.214 2.638 -3.052
Si -0.343 1.038 -1.377
C -0.967 1.576 -3.054
O -1.223 -2.052 0.670
H -0.785 -1.608 3.230
H -1.258 1.027 0.917
N 0.698 -1.345 -0.302
H 0.752 -1.872 4.063
H -0.218 1.411 -3.830

Vibrational wavenumbers, cm⁻¹: 24, 41, 48, 64, 80, 137, 143, 152, 160, 168, 181, 200, 211, 220, 267, 290, 322, 371, 451, 459, 552, 603, 608, 662, 682, 688, 706, 712, 727, 781, 804, 843, 867, 868, 882, 920, 965, 1016, 1029, 1099, 1183, 1244, 1254, 1273, 1289, 1292, 1297, 1302, 1357, 1387, 1444, 1452, 1458, 1462, 1469, 1472, 1477, 1478, 1487, 1567, 1736, 2295, 3023, 3027, 3032, 3041, 3066, 3076, 3105, 3106, 3109, 3110, 3112, 3114, 3123, 3127, 3130, 3651
Zero-point energy: 145.3 kcal/mol
Entropy at 298.15 K (vibrations below 60 cm^-1 counted as 60): 538.0 J/(mol K)
Rotational constants (GHz): 1.227, 0.521, 0.446

### C[Si](C)(C)CNC(=O)COc1ccccc1, C12H19NO2Si

35
C[Si](C)(C)CNC(=O)COc1ccccc1
C 2.211 0.486 0.987
C -1.108 -1.001 -2.000
Si -2.095 -0.267 -0.600
H -4.516 -0.068 -0.082
H 2.483 -1.829 3.438
C 2.410 -2.271 1.335
H 2.487 -3.340 1.469
C 2.408 -1.422 2.440
C -3.925 -0.512 -0.885
O 2.097 1.850 0.927
C -1.765 1.596 -0.521
H -1.784 -2.094 1.037
C 2.211 -0.350 -0.125
C 0.575 2.194 -0.982
H 2.122 0.043 -1.126
C 1.947 2.425 -0.359
H -2.460 2.089 0.162
C 2.309 -0.050 2.271
H -0.502 -0.902 1.197
H -4.172 -1.573 -0.932
H -1.382 -0.546 -2.953
H -4.241 -0.057 -1.825
H 2.307 -2.375 -0.804
N -0.403 1.906 -0.105
H -1.277 -2.077 -2.073
H 2.085 3.495 -0.220
O 0.418 2.309 -2.188
C 2.313 -1.729 0.063
H -1.905 2.045 -1.505
H 2.305 0.622 3.117
H -0.133 1.773 0.855
H -2.108 -0.575 1.866
C -1.574 -1.024 1.026
H -0.041 -0.837 -1.850
H 2.703 2.066 -1.055

Vibrational wavenumbers, cm⁻¹: 27, 38, 55, 59, 68, 76, 122, 142, 152, 154, 171, 196, 201, 213, 223, 258, 287, 300, 356, 389, 421, 504, 521, 536, 576, 600, 621, 629, 653, 672, 678, 703, 706, 710, 724, 767, 778, 800, 807, 839, 864, 869, 881, 907, 940, 981, 999, 1014, 1036, 1047, 1090, 1100, 1112, 1172, 1199, 1243, 1246, 1277, 1288, 1289, 1289, 1296, 1309, 1332, 1361, 1377, 1446, 1454, 1456, 1461, 1468, 1471, 1476, 1490, 1499, 1532, 1574, 1638, 1651, 1740, 3020, 3027, 3032, 3036, 3076, 3100, 3103, 3104, 3110, 3111, 3113, 3126, 3133, 3185, 3192, 3204, 3210, 3214, 3631
Zero-point energy: 182.0 kcal/mol
Entropy at 298.15 K (vibrations below 60 cm^-1 counted as 60): 583.1 J/(mol K)
Rotational constants (GHz): 0.619, 0.375, 0.287

### C[Si](C)(C)CNC(=O)CS, C6H15NOSSi

25
C[Si](C)(C)CNC(=O)CS
H -1.246 1.287 -0.844
H 2.388 -0.940 0.496
N -0.494 0.691 -1.145
H 1.712 0.572 1.080
C -1.262 -0.327 2.039
H -2.277 -0.689 1.869
Si -0.043 -1.159 0.892
C 0.546 2.795 -1.838
C -0.115 -3.012 1.105
H 0.156 -1.213 -1.585
H 1.234 3.207 -1.101
H 2.007 -0.746 2.214
H -1.537 -1.111 -1.116
H 0.165 -3.298 2.120
C -0.536 -0.743 -0.885
S -1.028 3.646 -1.562
H -1.119 -3.394 0.918
C 1.676 -0.511 1.201
O 1.580 0.674 -2.061
H 0.568 -3.515 0.420
C 0.583 1.279 -1.695
H -1.013 -0.518 3.083
H -1.628 3.230 -2.683
H 0.945 3.041 -2.818
H -1.263 0.755 1.896

Vibrational wavenumbers, cm⁻¹: 24, 29, 54, 86, 135, 143, 149, 157, 164, 177, 205, 213, 227, 259, 296, 357, 426, 520, 575, 612, 639, 667, 677, 697, 710, 713, 758, 782, 804, 822, 864, 871, 883, 948, 1012, 1095, 1213, 1248, 1272, 1276, 1288, 1291, 1297, 1303, 1443, 1446, 1454, 1457, 1461, 1469, 1472, 1476, 1570, 1728, 2705, 3025, 3028, 3030, 3039, 3081, 3102, 3106, 3110, 3111, 3112, 3114, 3122, 3144, 3604
Zero-point energy: 127.7 kcal/mol
Entropy at 298.15 K (vibrations below 60 cm^-1 counted as 60): 511.2 J/(mol K)
Rotational constants (GHz): 1.646, 0.474, 0.427

### C[Si](C)(C)CNC(=O)Cc1ccc([N+](=O)[O-])cc1, C12H18N2O3Si

36
C[Si](C)(C)CNC(=O)Cc1ccc([N+](=O)[O-])cc1
H 3.966 -0.646 2.467
H 2.303 -1.378 -0.109
H 1.084 -2.203 0.872
H -3.725 -0.164 0.330
C -2.090 0.170 -1.023
O -1.923 -1.429 1.647
C -2.775 0.366 0.305
H 1.303 1.983 0.388
N -1.042 0.633 1.981
H -1.536 2.233 -1.251
O 0.063 -1.587 -5.080
H 3.015 1.635 0.560
O 0.594 0.512 -5.128
H 2.156 2.444 1.868
N 0.041 -0.454 -4.623
H -0.281 1.857 -3.368
H -2.471 -1.939 -1.068
H 0.609 -0.899 -0.211
C 0.058 0.178 2.827
C 1.391 -1.236 0.473
C -1.316 -1.320 -2.763
C 3.018 -0.550 2.998
H -1.015 1.573 1.627
H -0.242 -0.787 3.236
Si 1.663 0.001 1.840
C -1.469 1.237 -1.671
C 2.069 1.672 1.102
H 2.785 -1.519 3.441
H -2.957 1.425 0.484
H 3.163 0.164 3.811
H 0.170 0.867 3.666
C -1.892 -0.237 1.389
C -0.767 1.043 -2.853
C -0.703 -0.237 -3.377
C -2.008 -1.108 -1.581
H -1.239 -2.300 -3.208

Vibrational wavenumbers, cm⁻¹: 14, 18, 30, 40, 55, 64, 70, 122, 143, 152, 162, 168, 174, 200, 207, 212, 222, 280, 300, 313, 343, 376, 417, 446, 467, 492, 529, 600, 610, 631, 641, 674, 679, 695, 696, 710, 713, 742, 774, 783, 811, 836, 850, 864, 866, 873, 882, 896, 929, 964, 983, 998, 1036, 1069, 1121, 1134, 1156, 1198, 1224, 1246, 1269, 1288, 1292, 1296, 1300, 1318, 1337, 1349, 1386, 1447, 1448, 1454, 1458, 1461, 1469, 1472, 1476, 1488, 1533, 1554, 1584, 1648, 1654, 1740, 3021, 3026, 3028, 3043, 3065, 3100, 3106, 3109, 3109, 3111, 3113, 3117, 3130, 3177, 3200, 3233, 3234, 3641
Zero-point energy: 180.4 kcal/mol
Entropy at 298.15 K (vibrations below 60 cm^-1 counted as 60): 621.1 J/(mol K)
Rotational constants (GHz): 0.553, 0.223, 0.188